Calculated geometry and vibrations (gas phase, Å, at the energy minimum):

CCC(=C=O)C(F)(F)F, C5H5F3O

Frequencies (harmonic, cm-1): 46, 53, 136, 152, 153, 269, 326, 385, 428, 514, 527, 578, 602, 692, 757, 803, 982, 1053, 1113, 1117, 1165, 1196, 1296, 1328, 1362, 1422, 1444, 1510, 1512, 1516, 2207, 3043, 3047, 3083, 3119, 3135
Zero-point energy: 252 kJ/mol
Entropy at 298.15 K (vibrations below 60 cm^-1 counted as 60): 397.9 J/(mol K)
Rotational constants (GHz): 2.194, 1.303, 0.963

14
CCC(=C=O)C(F)(F)F C5H5F3O
C 1.28 0.08 0.98
C 0.06 -0.22 0.58
C -0.46 0.15 -0.79
H 1.46 0.29 -1.79
F -0.19 -1.20 2.69
C 0.57 0.90 -1.63
F -1.93 -0.26 1.81
C -0.81 -0.95 1.53
O 2.36 0.36 1.30
H 0.87 1.82 -1.14
H 0.15 1.15 -2.60
H -1.35 0.76 -0.66
F -1.23 -2.12 1.03
H -0.77 -0.76 -1.30

C=C/C=C(\C(=O)[SiH3])C(C)(C)C, C9H16OSi

Frequencies (harmonic, cm-1): 44, 60, 114, 140, 155, 185, 204, 221, 244, 250, 273, 306, 320, 330, 345, 385, 413, 422, 485, 552, 580, 607, 665, 723, 747, 812, 891, 908, 938, 947, 948, 956, 958, 965, 969, 987, 1021, 1052, 1056, 1102, 1154, 1243, 1251, 1295, 1321, 1370, 1397, 1401, 1427, 1460, 1484, 1497, 1499, 1508, 1516, 1532, 1644, 1657, 1668, 2248, 2260, 2274, 3028, 3029, 3033, 3100, 3102, 3109, 3111, 3126, 3144, 3147, 3154, 3177, 3243
Zero-point energy: 586 kJ/mol
Entropy at 298.15 K (vibrations below 60 cm^-1 counted as 60): 476.7 J/(mol K)
Rotational constants (GHz): 1.304, 0.736, 0.606

27
C=C/C=C(\C(=O)[SiH3])C(C)(C)C C9H16OSi
H 2.24 0.97 -2.18
H -0.28 1.72 2.80
H -1.82 2.12 0.19
H -1.93 -1.37 1.51
H 0.51 2.18 1.29
C 0.46 -1.82 -2.60
H 1.08 0.77 2.21
C -1.20 -0.75 2.02
H -1.69 0.45 -1.46
H -2.82 0.66 0.36
C -2.04 1.26 0.83
H 3.59 0.71 -0.20
O 1.59 -1.38 0.87
H 0.86 -2.20 -3.53
Si 2.68 0.02 -1.14
C 1.25 -0.62 -0.02
C -0.73 -0.04 -1.35
C -0.17 -0.63 -2.56
H -1.66 -0.38 2.94
H -0.31 -0.08 -3.48
H 0.54 -2.45 -1.73
C -0.80 0.44 1.14
H -2.45 1.64 1.77
C -0.14 -0.08 -0.13
H 3.38 -1.13 -1.74
H -0.34 -1.36 2.28
C 0.19 1.33 1.90